# Reaction thermochemistry, computed (gas phase, 298.15 K, from a machine-learned potential, ±0.6 kcal/mol)

| reaction | type | ΔH (kcal/mol) |
| --- | --- | --- |
| COC(=O)CNCC=O + chlorine (ClCl) → COC(=O)CNC(Cl)C=O + hydrogen chloride (Cl) | chlorination of a saturated carbon | -32.9 |
| COC(=O)CNCCO + water (O) → methanol (CO) + O=C(O)CNCCO | hydrolysis of the C(=O)-O bond | 5.2 |
| COC(=O)CNCCl + methane (C) → CCNCCl + methyl formate (COC=O) | exchange of groups with methane | 8.2 |
| COC(=O)CNCF + methane (C) → CCNCF + methyl formate (COC=O) | exchange of groups with methane | 7.8 |
| COC(=O)CNCN + chlorine (ClCl) → NCNCC(=O)OCCl + hydrogen chloride (Cl) | chlorination of a saturated carbon | -26.7 |
| COC(=O)CNCNC(C)=O + methane (C) → ethane (CC) + COC(=O)CNCNC=O | exchange of groups with methane | 10.7 |
| COC(=O)CNCc1ccccc1 + chlorine (ClCl) → COC(=O)CNCc1ccc(Cl)cc1 + hydrogen chloride (Cl) | chlorination of the aromatic ring | -29.6 |
| COCNCC(C)=O + hydrogen cyanide (C#N) → COCNCC(C)(O)C#N | addition of hydrogen cyanide to the carbonyl group | -16.0 |
| COCNCC(C)C + chlorine (ClCl) → COCNC(Cl)C(C)C + hydrogen chloride (Cl) | chlorination of a saturated carbon | -34.7 |
| COCNCC=O + hydrogen ([H][H]) → COCNCCO | hydrogenation of the C=O bond | -19.1 |
| COCNCN + chlorine (ClCl) → COCNC(N)Cl + hydrogen chloride (Cl) | chlorination of a saturated carbon | -36.1 |
| COCNCN(C)C + chlorine (ClCl) → COCNC(Cl)N(C)C + hydrogen chloride (Cl) | chlorination of a saturated carbon | -36.8 |